# Electron affinities of radicals (calculated, gas phase, 298.15 K, machine-learned potential, ±0.03 eV)

radical: anion, electron affinity (eV)
[O]C(=O)N(c1ccc(F)cc1)C(F)(F)F: O=C([O-])N(c1ccc(F)cc1)C(F)(F)F, 4.261